Calculated heats of reaction (isolated molecules, 298.15 K, from a machine-learned potential, ±0.03 eV):

reaction,ΔH (eV),Gibbs energy of reaction (eV)
O=C1CCC(Cl)(C(F)F)N1 + Cl (hydrogen chloride) → O=C1CCC(C(F)F)N1 + ClCl (chlorine),1.333,1.291
CC1CCC(=O)N1 + FCF → O=C1CCC(C(F)F)N1 + C (methane),-0.309,-0.240
O=C1CCC(C(F)(F)Cl)N1 + Cl (hydrogen chloride) → O=C1CCC(C(F)F)N1 + ClCl (chlorine),1.311,1.265